**Conformers of CC(=O)NC[C@H](O)Oc1ccccc1 (calculated, isolated molecules, atoms numbered as in the SMILES, hydrogens last, ±0.004 eV)**

conformer: shape, ΔE (eV)
1: C1-C2-N4-C5 180°; C2-N4-C5-C6 -72°; N4-C5-C6-O7 77°; C5-C6-O7-H22 -29°; C5-C6-O8-C9 -164°; hydrogen bond O7-H···O3 1.81 Å, 0.000
2: C1-C2-N4-C5 175°; C2-N4-C5-C6 83°; N4-C5-C6-O7 -51°; C5-C6-O7-H22 -24°; C5-C6-O8-C9 -164°; hydrogen bond O7-H···O3 1.94 Å, 0.035
3: C1-C2-N4-C5 179°; C2-N4-C5-C6 -66°; N4-C5-C6-O7 87°; C5-C6-O7-H22 -41°; C5-C6-O8-C9 -64°; hydrogen bond O7-H···O3 1.82 Å, 0.118
4: C1-C2-N4-C5 176°; C2-N4-C5-C6 -79°; N4-C5-C6-O7 -69°; C5-C6-O7-H22 178°; C5-C6-O8-C9 -89°, 0.118